Reaction energies, calculated (isolated molecules, 298.15 K, ±0.8 kcal/mol)

reaction: type | ΔH (kcal/mol)
CC(=O)COC(=O)C(N)N + NO ⇌ CC(COC(=O)C(N)N)=NO + O: oxime formation | -10.6
CC(=O)COC(=O)C(N)N + ClCl ⇌ CC(=O)C(Cl)OC(=O)C(N)N + Cl: chlorination of a saturated carbon | -26.0
CC(=O)COC(=O)C(N)N + CN ⇌ CN=C(C)COC(=O)C(N)N + O: imine formation with methylamine | -0.3
CC(=O)COC(=O)C(N)N + [H][H] ⇌ CC(O)COC(=O)C(N)N: hydrogenation of the C=O bond | -15.9
CC(=O)COC(=O)C(N)N + O ⇌ CC(O)(O)COC(=O)C(N)N: hydration of the carbonyl group | -7.5
CC(=O)COC(=O)C(N)N + C#N ⇌ CC(O)(C#N)COC(=O)C(N)N: addition of hydrogen cyanide to the carbonyl group | -13.6
CC(=O)COC(=O)C(N)N + CO ⇌ COC(C)(O)COC(=O)C(N)N: addition of methanol to the carbonyl group | -11.0
CC(=O)COC(=O)C(N)N + C ⇌ CC(C)=O + COC(=O)C(N)N: exchange of groups with methane | 2.7
CC(=O)COC(=O)C(N)NC(C)=O + O ⇌ CC(=O)NC(N)C(=O)OCC(C)(O)O: hydration of the carbonyl group | -8.8
CC(=O)COC(=O)C(N)NC(C)=O + NO ⇌ CC(=O)NC(N)C(=O)OCC(C)=NO + O: oxime formation | -10.3
CC(=O)COC(=O)C(N)NC(C)=O + O ⇌ CC(=O)CO + CC(=O)NC(N)C(=O)O: hydrolysis of the C(=O)-O bond | -2.7
CC(=O)COC(=O)C(N)NC(C)=O + C ⇌ CC + CC(=O)COC(=O)C(N)NC=O: exchange of groups with methane | 8.1
CC(=O)COC(=O)C(N)NC(C)=O + C ⇌ CC(C)=O + COC(=O)C(N)NC(C)=O: exchange of groups with methane | 3.6
CC(=O)COC(=O)C(N)NC(C)=O + ClCl ⇌ CC(=O)COC(=O)C(N)(Cl)NC(C)=O + Cl: chlorination of a saturated carbon | -29.1
CC(=O)COC(=O)C(N)NC(C)=O + ClCl ⇌ CC(=O)NC(N)C(=O)OC(Cl)C(C)=O + Cl: chlorination of a saturated carbon | -26.7
CC(=O)COC(=O)C(N)NC(C)=O + O ⇌ CC(=O)COC(=O)C(N)N + CC(=O)O: hydrolysis of the C(=O)-N bond | 4.2
CC(=O)COC(=O)C(N)O + ClCl ⇌ CC(=O)C(Cl)OC(=O)C(N)O + Cl: chlorination of a saturated carbon | -26.6
CC(=O)COC(=O)C(N)O + NO ⇌ CC(COC(=O)C(N)O)=NO + O: oxime formation | -11.3
CC(=O)COC(=O)C(N)O + C#N ⇌ CC(O)(C#N)COC(=O)C(N)O: addition of hydrogen cyanide to the carbonyl group | -12.2
CC(=O)COC(=O)C(N)O + C ⇌ CC=O + CCOC(=O)C(N)O: exchange of groups with methane | 6.3
CC(=O)COC(=O)C(N)O + O ⇌ CC(=O)CO + NC(O)C(=O)O: hydrolysis of the C(=O)-O bond | -0.5
CC(=O)COC(=O)C(N)O + ClCl ⇌ CC(=O)COC(=O)C(N)(O)Cl + Cl: chlorination of a saturated carbon | -33.1
CC(=O)COC(=O)C(N)O + CN ⇌ CN=C(C)COC(=O)C(N)O + O: imine formation with methylamine | -0.9
CC(=O)COC(=O)C(N)O ⇌ CC(=O)COC(=O)C(N)=O + [H][H]: loss of hydrogen from the alcohol | 4.8
CC(=O)COC(=O)C(N)S + [H][H] ⇌ CC(O)COC(=O)C(N)S: hydrogenation of the C=O bond | -18.2
CC(=O)COC(=O)C(N)S + O ⇌ CC(=O)CO + NC(S)C(=O)O: hydrolysis of the C(=O)-O bond | -0.2
CC(=O)COC(=O)C(N)S + C#N ⇌ CC(O)(C#N)COC(=O)C(N)S: addition of hydrogen cyanide to the carbonyl group | -13.1
CC(=O)COC(=O)C(N)S + ClCl ⇌ CC(=O)C(Cl)OC(=O)C(N)S + Cl: chlorination of a saturated carbon | -26.9
CC(=O)COC(=O)C(N)S + ClCl ⇌ CC(=O)COC(=O)C(N)(S)Cl + Cl: chlorination of a saturated carbon | -28.3
CC(=O)COC(=O)C(N)S + O ⇌ CC(O)(O)COC(=O)C(N)S: hydration of the carbonyl group | -8.8
CC(=O)COC(=O)C(N)S + C ⇌ CC + NC(S)C(=O)OCC=O: exchange of groups with methane | 9.9
CC(=O)COC(=O)C(N)S + NO ⇌ CC(COC(=O)C(N)S)=NO + O: oxime formation | -11.8
CC(=O)COC(=O)C(N)[N+](=O)[O-] + O ⇌ CC(=O)CO + NC(C(=O)O)[N+](=O)[O-]: hydrolysis of the C(=O)-O bond | 1.3
CC(=O)COC(=O)C(N)[N+](=O)[O-] + [H][H] ⇌ CC(O)COC(=O)C(N)[N+](=O)[O-]: hydrogenation of the C=O bond | -16.0
CC(=O)COC(=O)C(N)[N+](=O)[O-] + CO ⇌ COC(C)(O)COC(=O)C(N)[N+](=O)[O-]: addition of methanol to the carbonyl group | -11.1
CC(=O)COC(=O)C(N)[N+](=O)[O-] + CN ⇌ CN=C(C)COC(=O)C(N)[N+](=O)[O-] + O: imine formation with methylamine | -1.6
CC(=O)COC(=O)C(N)[N+](=O)[O-] + 3 [H][H] ⇌ CC(=O)COC(=O)C(N)N + 2 O: reduction of the nitro group with hydrogen | -107.1
CC(=O)COC(=O)C(N)[N+](=O)[O-] + O ⇌ CC(O)(O)COC(=O)C(N)[N+](=O)[O-]: hydration of the carbonyl group | -6.7
CC(=O)COC(=O)C(N)[N+](=O)[O-] + C#N ⇌ CC(O)(C#N)COC(=O)C(N)[N+](=O)[O-]: addition of hydrogen cyanide to the carbonyl group | -8.5
CC(=O)COC(=O)C(N)[N+](=O)[O-] + C ⇌ CC(=O)COC(C)=O + NC[N+](=O)[O-]: exchange of groups with methane | 0.2
CC(=O)COC(=O)C(N)c1ccccc1 + ClCl ⇌ CC(=O)COC(=O)C(N)c1ccccc1Cl + Cl: chlorination of the aromatic ring | -28.3
CC(=O)COC(=O)C(N)c1ccccc1 + ClCl ⇌ CC(=O)COC(=O)C(N)c1cccc(Cl)c1 + Cl: chlorination of the aromatic ring | -28.7
CC(=O)COC(=O)C(N)c1ccccc1 + C#N ⇌ CC(O)(C#N)COC(=O)C(N)c1ccccc1: addition of hydrogen cyanide to the carbonyl group | -11.8
CC(=O)COC(=O)C(N)c1ccccc1 + O[N+](=O)[O-] ⇌ CC(=O)COC(=O)C(N)c1ccc([N+](=O)[O-])cc1 + O: nitration of the aromatic ring with nitric acid | -29.5
CC(=O)COC(=O)C(N)c1ccccc1 + ClCl ⇌ CC(=O)COC(=O)C(N)(Cl)c1ccccc1 + Cl: chlorination of a saturated carbon | -30.4
CC(=O)COC(=O)C(N)c1ccccc1 + C ⇌ CC(=O)COC=O + CC(N)c1ccccc1: exchange of groups with methane | 8.9
CC(=O)COC(=O)C(N)c1ccccc1 + C ⇌ CC(=O)COC(=O)CN + Cc1ccccc1: exchange of groups with methane | 4.8
CC(=O)COC(=O)C(N)c1ccccc1 + O ⇌ CC(O)(O)COC(=O)C(N)c1ccccc1: hydration of the carbonyl group | -7.4
CC(=O)NC(N)C(=O)OCBr + ClCl ⇌ CC(=O)NC(N)C(=O)OC(Cl)Br + Cl: chlorination of a saturated carbon | -24.0
CC(=O)NC(N)C(=O)OCBr + O ⇌ CC(=O)O + NC(N)C(=O)OCBr: hydrolysis of the C(=O)-N bond | 5.2
CC(=O)NC(N)C(=O)OCBr + Cl ⇌ CC(=O)NC(N)C(=O)OCCl + Br: exchange of bromine for chlorine | 2.4
CC(=O)NC(N)C(=O)OCBr + O ⇌ CC(=O)NC(N)C(=O)O + OCBr: hydrolysis of the C(=O)-O bond | -2.3
CC(=O)NC(N)C(=O)OCBr + N ⇌ CC(=O)NC(N)C(=O)OCN + Br: exchange of bromine for amino | -3.5
CC(=O)NC(N)C(=O)OCBr + ClCl ⇌ CC(=O)NC(N)(Cl)C(=O)OCBr + Cl: chlorination of a saturated carbon | -31.2
CC(=O)NC(N)C(=O)OCBr + C ⇌ CC(=O)NC(C)N + O=COCBr: exchange of groups with methane | 9.3
CC(=O)NC(N)C(=O)OCC#N + O ⇌ CC(=O)O + N#CCOC(=O)C(N)N: hydrolysis of the C(=O)-N bond | 3.9
CC(=O)NC(N)C(=O)OCC#N + ClCl ⇌ CC(=O)NC(N)C(=O)OC(Cl)C#N + Cl: chlorination of a saturated carbon | -23.8
CC(=O)NC(N)C(=O)OCC#N + O ⇌ CC(=O)NC(N)C(=O)O + N#CCO: hydrolysis of the C(=O)-O bond | -1.4
CC(=O)NC(N)C(=O)OCC#N + ClCl ⇌ CC(=O)NC(N)(Cl)C(=O)OCC#N + Cl: chlorination of a saturated carbon | -31.5
CC(=O)NC(N)C(=O)OCC#N + O ⇌ CC(=O)NC(N)C(=O)OCC(N)=O: addition of water to the C≡N bond | -26.1
CC(=O)NC(N)C(=O)OCC(C)(C)C + ClCl ⇌ CC(=O)NC(N)(Cl)C(=O)OCC(C)(C)C + Cl: chlorination of a saturated carbon | -32.4
CC(=O)NC(N)C(=O)OCC(C)(C)C + C ⇌ CC + CC(=O)NC(N)C(=O)OCC(C)C: exchange of groups with methane | 5.3
CC(=O)NC(N)C(=O)OCC(C)(C)C + O ⇌ CC(=O)O + CC(C)(C)COC(=O)C(N)N: hydrolysis of the C(=O)-N bond | 5.6
CC(=O)NC(N)C(=O)OCC(C)(C)C + O ⇌ CC(=O)NC(N)C(=O)O + CC(C)(C)CO: hydrolysis of the C(=O)-O bond | 3.0
CC(=O)NC(N)C(=O)OCC(C)(C)C + C ⇌ CC(C)C + CCOC(=O)C(N)NC(C)=O: exchange of groups with methane | 7.3
CC(=O)NC(N)C(=O)OCC(C)(C)C + ClCl ⇌ CC(C)(C)COC(=O)C(N)NC(=O)CCl + Cl: chlorination of a saturated carbon | -25.6
CC(=O)NC(N)C(=O)OCC(C)C + C ⇌ CCC + CCOC(=O)C(N)NC(C)=O: exchange of groups with methane | 6.6
CC(=O)NC(N)C(=O)OCC(C)C + C ⇌ CC + CC(C)COC(=O)C(N)NC=O: exchange of groups with methane | 10.8
CC(=O)NC(N)C(=O)OCC(C)C + O ⇌ CC(=O)NC(N)C(=O)O + CC(C)CO: hydrolysis of the C(=O)-O bond | 3.1
CC(=O)NC(N)C(=O)OCC(C)C + ClCl ⇌ CC(=O)NC(N)C(=O)OC(Cl)C(C)C + Cl: chlorination of a saturated carbon | -29.2
CC(=O)NC(N)C(=O)OCC(C)C + ClCl ⇌ CC(=O)NC(N)(Cl)C(=O)OCC(C)C + Cl: chlorination of a saturated carbon | -32.0
CC(=O)NC(N)C(=O)OCC(C)C + O ⇌ CC(=O)O + CC(C)COC(=O)C(N)N: hydrolysis of the C(=O)-N bond | 5.7
CC(=O)NC(N)C(=O)OCC(N)=O + C ⇌ CC(=O)NC(C)N + NC(=O)COC=O: exchange of groups with methane | 10.4
CC(=O)NC(N)C(=O)OCC(N)=O + O ⇌ CC(=O)NC(N)C(=O)OCC(=O)O + N: hydrolysis of the C(=O)-N bond | 5.2
CC(=O)NC(N)C(=O)OCC(N)=O + ClCl ⇌ CC(=O)NC(N)C(=O)OC(Cl)C(N)=O + Cl: chlorination of a saturated carbon | -24.3
CC(=O)NC(N)C(=O)OCC(N)=O + C ⇌ CC(N)=O + COC(=O)C(N)NC(C)=O: exchange of groups with methane | 8.0
CC(=O)NC(N)C(=O)OCC(N)=O + O ⇌ CC(=O)NC(N)C(=O)O + NC(=O)CO: hydrolysis of the C(=O)-O bond | 2.0
CC(=O)NC(N)C(=O)OCC(N)=O + ClCl ⇌ CC(=O)NC(N)(Cl)C(=O)OCC(N)=O + Cl: chlorination of a saturated carbon | -29.2
CC(=O)NC(N)C(=O)OCC(N)=O + O ⇌ CC(=O)O + NC(=O)COC(=O)C(N)N: hydrolysis of the C(=O)-N bond | 6.6
CC(=O)NC(N)C(=O)OCC1CC1 + O ⇌ CC(=O)NC(N)C(=O)O + OCC1CC1: hydrolysis of the C(=O)-O bond | 1.9
CC(=O)NC(N)C(=O)OCC1CC1 + O ⇌ CC(=O)O + NC(N)C(=O)OCC1CC1: hydrolysis of the C(=O)-N bond | 5.3
CC(=O)NC(N)C(=O)OCC1CC1 + ClCl ⇌ CC(=O)NC(N)C(=O)OCC1CC1Cl + Cl: chlorination of a saturated carbon | -25.7
CC(=O)NC(N)C(=O)OCC1CC1 + [H][H] ⇌ CC(=O)NC(N)C(=O)OCC(C)C: opening of the three-membered ring with hydrogen | -38.5
CC(=O)NC(N)C(=O)OCC1CC1 + ClCl ⇌ CC(=O)NC(N)C(=O)OC(Cl)C1CC1 + Cl: chlorination of a saturated carbon | -28.6